# Acidities (calculated, gas phase, 298.15 K, from a machine-learned potential, ±2 kJ/mol)

## CCCC#CCS(C)(=O)=O

ion formed: atom; deprotonation enthalpy (kJ/mol)
- CCCC#C[CH-]S(C)(=O)=O: C; 1475.6
- [CH2-]S(=O)(=O)CC#CCCC: C; 1519.3

## CSC(=O)Cc1ccc(N)cc1

- CSC(=O)[CH-]c1ccc(N)cc1: C; 1462.1
- CSC(=O)Cc1ccc([NH-])cc1: N; 1510.8